Calculated forces (±0.009 eV/Å), one bond to hydrogen stretched or pressed. Atoms in the order of the SMILES, hydrogens last

molecule	bond	relaxed length (Å)	length (Å)	force on H, away from its neighbour (eV/Å)	energy above the relaxed shape (eV)
C[N+](C)([O-])CCN	C1–H9	1.08	1.00	3.84	0.15